Reaction thermochemistry (computed, gas phase, 298.15 K, ±4 kJ/mol)

reaction: type; reaction enthalpy (kJ/mol); ΔG (kJ/mol)
O=C(Nc1ncsn1)c1ccc(Cl)c(SC23CCCC2COC3)c1 + Cl = O=C(Nc1ncsn1)c1cccc(SC23CCCC2COC3)c1 + ClCl: reverse of the chlorination of the aromatic ring; 122.9; 118.3
O=C(Nc1nsc([N+](=O)[O-])n1)c1cccc(SC23CCCC2COC3)c1 + O = O=C(Nc1ncsn1)c1cccc(SC23CCCC2COC3)c1 + O[N+](=O)[O-]: reverse of the nitration of the aromatic ring with nitric acid; 85.3; 77.5
Cc1cccc(SC23CCCC2COC3)c1 + O=CNc1ncsn1 = O=C(Nc1ncsn1)c1cccc(SC23CCCC2COC3)c1 + C: reverse of the exchange of groups with methane; -24.0; -4.8
O=C(Nc1ncsn1)c1cccc(SC23COCC2CCC3Cl)c1 + Cl = O=C(Nc1ncsn1)c1cccc(SC23CCCC2COC3)c1 + ClCl: reverse of the chlorination of a saturated carbon; 124.4; 122.3
O=C(Nc1ncsn1)c1cccc(SC23CCCC2COC3Cl)c1 + Cl = O=C(Nc1ncsn1)c1cccc(SC23CCCC2COC3)c1 + ClCl: reverse of the chlorination of a saturated carbon; 130.7; 127.2
Nc1ncsn1 + O=C(O)c1cccc(SC23CCCC2COC3)c1 = O=C(Nc1ncsn1)c1cccc(SC23CCCC2COC3)c1 + O: reverse of the hydrolysis of the C(=O)-N bond; 17.1; 27.2
O=C(Nc1ncsn1)c1cccc(SC23CCCC2COC3)c1Cl + Cl = O=C(Nc1ncsn1)c1cccc(SC23CCCC2COC3)c1 + ClCl: reverse of the chlorination of the aromatic ring; 108.7; 104.8
O=C(Nc1ncsn1)c1cccc(S(=O)C23CCCC2COC3)c1 + O = O=C(Nc1ncsn1)c1cccc(SC23CCCC2COC3)c1 + OO: reverse of the oxidation of the sulfur atom with hydrogen peroxide; 218.7; 212.6
COc1cc(OC(Cl)c2cccc3cncc(OC)c23)ccc1NO + Cl = COc1cc(OCc2cccc3cncc(OC)c23)ccc1NO + ClCl: reverse of the chlorination of a saturated carbon; 127.1; 125.0
COc1c(NO)ccc(OCc2cccc3cncc(OC)c23)c1[N+](=O)[O-] + O = COc1cc(OCc2cccc3cncc(OC)c23)ccc1NO + O[N+](=O)[O-]: reverse of the nitration of the aromatic ring with nitric acid; 94.0; 86.6
COc1cc(OCc2cc([N+](=O)[O-])cc3cncc(OC)c23)ccc1NO + O = COc1cc(OCc2cccc3cncc(OC)c23)ccc1NO + O[N+](=O)[O-]: reverse of the nitration of the aromatic ring with nitric acid; 125.1; 118.3
COc1ccc(NO)c(OC)c1 + COc1cncc2cccc(C)c12 = COc1cc(OCc2cccc3cncc(OC)c23)ccc1NO + C: reverse of the exchange of groups with methane; -20.9; -4.3
COc1c(NO)ccc(OCc2cccc3cncc(OC)c23)c1Cl + Cl = COc1cc(OCc2cccc3cncc(OC)c23)ccc1NO + ClCl: reverse of the chlorination of the aromatic ring; 103.4; 101.3
COc1cc(OCc2cc(Cl)cc3cncc(OC)c23)ccc1NO + Cl = COc1cc(OCc2cccc3cncc(OC)c23)ccc1NO + ClCl: reverse of the chlorination of the aromatic ring; 122.6; 121.1
COc1cncc2cccc(COc3ccc(NO)c(OCCl)c3)c12 + Cl = COc1cc(OCc2cccc3cncc(OC)c23)ccc1NO + ClCl: reverse of the chlorination of a saturated carbon; 127.7; 123.0
CC=O + Cc1ccc(C(F)(F)F)cc1O = CC(=O)c1ccc(C(F)(F)F)cc1O + C: reverse of the exchange of groups with methane; -62.6; -49.2
CC(=O)c1cc(Cl)c(C(F)(F)F)cc1O + Cl = CC(=O)c1ccc(C(F)(F)F)cc1O + ClCl: reverse of the chlorination of the aromatic ring; 105.4; 102.4
CC(=O)c1ccc(C)cc1O + FC(F)F = CC(=O)c1ccc(C(F)(F)F)cc1O + C: reverse of the exchange of groups with methane; -14.8; -4.5
CC(=O)c1c(O)cc(C(F)(F)F)cc1[N+](=O)[O-] + O = CC(=O)c1ccc(C(F)(F)F)cc1O + O[N+](=O)[O-]: reverse of the nitration of the aromatic ring with nitric acid; 85.7; 78.7
CC(O)c1ccc(C(F)(F)F)cc1O = CC(=O)c1ccc(C(F)(F)F)cc1O + [H][H]: reverse of the hydrogenation of the C=O bond; 40.4; 3.7
CC(=O)c1ccc(C(F)(F)F)c([N+](=O)[O-])c1O + O = CC(=O)c1ccc(C(F)(F)F)cc1O + O[N+](=O)[O-]: reverse of the nitration of the aromatic ring with nitric acid; 76.1; 70.4
CC(O)(O)c1ccc(C(F)(F)F)cc1O = CC(=O)c1ccc(C(F)(F)F)cc1O + O: reverse of the hydration of the carbonyl group; -0.2; -48.9
CC(O)(C#N)c1ccc(C(F)(F)F)cc1O = CC(=O)c1ccc(C(F)(F)F)cc1O + C#N: reverse of the addition of hydrogen cyanide to the carbonyl group; 8.8; -38.1
CCNC(=O)C(N)CC + COC=O = CCC(N)C(=O)NCC(=O)OC + C: reverse of the exchange of groups with methane; -35.7; -25.0
CCCN + COC(=O)CNC(C)=O = CCC(N)C(=O)NCC(=O)OC + C: reverse of the exchange of groups with methane; -26.9; -10.4
COC(=O)CNC(=O)C(N)C(C)Cl + Cl = CCC(N)C(=O)NCC(=O)OC + ClCl: reverse of the chlorination of a saturated carbon; 136.8; 134.0
CCC(N)C(=O)O + COC(=O)CN = CCC(N)C(=O)NCC(=O)OC + O: reverse of the hydrolysis of the C(=O)-N bond; -30.3; -18.5
CCC(N)C(=O)NCC(=O)O + CO = CCC(N)C(=O)NCC(=O)OC + O: reverse of the hydrolysis of the C(=O)-O bond; -18.3; -16.0
CCC(N)C(=O)NC(Cl)C(=O)OC + Cl = CCC(N)C(=O)NCC(=O)OC + ClCl: reverse of the chlorination of a saturated carbon; 115.6; 114.0
CC + CN(C)c1ccc2ccc(OC=O)nc2c1 = CC(=O)Oc1ccc2ccc(N(C)C)cc2n1 + C: reverse of the exchange of groups with methane; -36.6; -34.1
CC(=O)O + CN(C)c1ccc2ccc(O)nc2c1 = CC(=O)Oc1ccc2ccc(N(C)C)cc2n1 + O: reverse of the hydrolysis of the C(=O)-O bond; 32.0; 36.8
CC(=O)Oc1ccc2c(Cl)cc(N(C)C)cc2n1 + Cl = CC(=O)Oc1ccc2ccc(N(C)C)cc2n1 + ClCl: reverse of the chlorination of the aromatic ring; 123.0; 120.9
CC(=O)Oc1ccc2c([N+](=O)[O-])cc(N(C)C)cc2n1 + O = CC(=O)Oc1ccc2ccc(N(C)C)cc2n1 + O[N+](=O)[O-]: reverse of the nitration of the aromatic ring with nitric acid; 115.2; 109.1
CC(=O)Oc1cc([N+](=O)[O-])c2ccc(N(C)C)cc2n1 + O = CC(=O)Oc1ccc2ccc(N(C)C)cc2n1 + O[N+](=O)[O-]: reverse of the nitration of the aromatic ring with nitric acid; 107.0; 101.4
CN(C)c1ccc2ccc(OC(=O)CCl)nc2c1 + Cl = CC(=O)Oc1ccc2ccc(N(C)C)cc2n1 + ClCl: reverse of the chlorination of a saturated carbon; 96.0; 91.9
CC(=O)Oc1ccc2cc(Cl)c(N(C)C)cc2n1 + Cl = CC(=O)Oc1ccc2ccc(N(C)C)cc2n1 + ClCl: reverse of the chlorination of the aromatic ring; 112.4; 107.0
CC(=O)Oc1ccc2ccc(N(C)CCl)cc2n1 + Cl = CC(=O)Oc1ccc2ccc(N(C)C)cc2n1 + ClCl: reverse of the chlorination of a saturated carbon; 137.4; 133.1